**Reaction enthalpies from bond strengths, calculated (isolated molecules, 298.15 K, bond dissociation enthalpies in kJ/mol, ±2 kJ/mol)**

O=C(CF)C(=O)CC1CCC1 + S (hydrogen sulfide) → SC1CCC1 (mercaptocyclobutane) + CC(=O)C(=O)CF; broken C-C in O=C(CF)C(=O)CC1CCC1 350, S-H in S (hydrogen sulfide) 380; formed C-S in SC1CCC1 (mercaptocyclobutane) 320, C-H in CC(=O)C(=O)CF 398; ΔH 730 - 718 = 12 kJ/mol